Conformers (computed, isolated molecules, atoms numbered as in the SMILES, hydrogens last, from a machine-learned potential, ±0.004 eV):

COc1ccc([C@H]2COC(=O)[C@@H]2C2CC2)cc1

conformer	shape	energy above the lowest (eV)
1	C1-O2-C3-C4 -179°; C5-C6-C7-C8 -57°; C10-C12-C13-C14 158°	0.000
2	C1-O2-C3-C4 0°; C5-C6-C7-C8 -58°; C10-C12-C13-C14 88°	0.006
3	C1-O2-C3-C4 178°; C5-C6-C7-C8 -61°; C10-C12-C13-C14 41°	0.009
4	C1-O2-C3-C4 1°; C5-C6-C7-C8 117°; C10-C12-C13-C14 -173°	0.037
5	C1-O2-C3-C4 0°; C5-C6-C7-C8 -39°; C10-C12-C13-C14 42°	0.038

CCO[C@H](N[C@H]1CCCN1)[C@H]1C[C@](CC)(C(C)=O)CCN1

conformer	shape	energy above the lowest (eV)
1	C1-C2-O3-C4 -180°; C2-O3-C4-N5 67°; O3-C4-N5-C6 59°; C4-N5-C6-C7 169°; O3-C4-C11-C12 -159°; C4 on C11 equatorial; C14 on C13 equatorial; C16 on C13 axial	0.000
2	C1-C2-O3-C4 -86°; C2-O3-C4-N5 -77°; O3-C4-N5-C6 -58°; C4-N5-C6-C7 71°; O3-C4-C11-C12 178°; C4 on C11 equatorial; C14 on C13 equatorial; C16 on C13 axial	0.039
3	C1-C2-O3-C4 179°; C2-O3-C4-N5 -119°; O3-C4-N5-C6 61°; C4-N5-C6-C7 -67°; O3-C4-C11-C12 -63°; C4 on C11 equatorial; C14 on C13 equatorial; C16 on C13 axial	0.122
4	C1-C2-O3-C4 180°; C2-O3-C4-N5 -130°; O3-C4-N5-C6 80°; C4-N5-C6-C7 66°; O3-C4-C11-C12 -163°; C4 on C11 equatorial; C14 on C13 equatorial; C16 on C13 axial	0.123
5	C1-C2-O3-C4 180°; C2-O3-C4-N5 -124°; O3-C4-N5-C6 71°; C4-N5-C6-C7 66°; O3-C4-C11-C12 -171°; C4 on C11 equatorial; C14 on C13 equatorial; C16 on C13 axial	0.164

CCO[C@H](N[C@H]1CCCN1)[C@@H]1C[C@@](CC)(C(C)=O)CCN1

conformer	shape	energy above the lowest (eV)
1	C1-C2-O3-C4 85°; C2-O3-C4-N5 -154°; O3-C4-N5-C6 67°; C4-N5-C6-C7 169°; O3-C4-C11-C12 -150°; C4 on C11 equatorial; C14 on C13 equatorial; C16 on C13 axial; hydrogen bond N10-H···O3 2.19 Å	0.000
2	C1-C2-O3-C4 -82°; C2-O3-C4-N5 -67°; O3-C4-N5-C6 -70°; C4-N5-C6-C7 159°; O3-C4-C11-C12 -54°; C4 on C11 equatorial; C14 on C13 equatorial; C16 on C13 axial; hydrogen bond N10-H···N21 2.15 Å	0.025
3	C1-C2-O3-C4 176°; C2-O3-C4-N5 -156°; O3-C4-N5-C6 56°; C4-N5-C6-C7 58°; O3-C4-C11-C12 -156°	0.148
4	C1-C2-O3-C4 -87°; C2-O3-C4-N5 -79°; O3-C4-N5-C6 -64°; C4-N5-C6-C7 66°; O3-C4-C11-C12 45°; C4 on C11 equatorial; C14 on C13 equatorial; C16 on C13 axial	0.148
5	C1-C2-O3-C4 -162°; C2-O3-C4-N5 66°; O3-C4-N5-C6 75°; C4-N5-C6-C7 169°; O3-C4-C11-C12 -156°; C4 on C11 equatorial; C14 on C13 equatorial; C16 on C13 axial; hydrogen bond N10-H···O3 2.29 Å	0.155